## Conformers, computed (gas phase, atoms numbered as in the SMILES, hydrogens last, machine-learned potential, ±0.1 kcal/mol)

### NC(=O)/C=C/P

conformer	shape	ΔE (kcal/mol)
1	H7-N1-C2-O3 172°; N1-C2-C4-C5 -179°; C4-C5-P6-H11 -122°	0.00
2	H7-N1-C2-O3 0°; N1-C2-C4-C5 180°; C4-C5-P6-H11 -134°	0.23
3	H7-N1-C2-O3 158°; N1-C2-C4-C5 -21°; C4-C5-P6-H11 118°	1.42

### O=C(O)C/C=C\P

conformer	shape	ΔE (kcal/mol)
1	O1-C2-O3-H8 0°; O1-C2-C4-C5 -6°; C2-C4-C5-C6 -165°; C5-C6-P7-H13 -146°	0.00
2	O1-C2-O3-H8 0°; O1-C2-C4-C5 8°; C2-C4-C5-C6 153°; C5-C6-P7-H13 164°	0.03
3	O1-C2-O3-H8 1°; O1-C2-C4-C5 -93°; C2-C4-C5-C6 79°; C5-C6-P7-H13 29°	0.64
4	O1-C2-O3-H8 0°; O1-C2-C4-C5 -5°; C2-C4-C5-C6 -174°; C5-C6-P7-H13 49°	1.26
5	O1-C2-O3-H8 180°; O1-C2-C4-C5 -96°; C2-C4-C5-C6 -93°; C5-C6-P7-H13 143°	3.42

### O=C/C=C\P

conformer	shape	ΔE (kcal/mol)
1	O1-C2-C3-C4 0°; C3-C4-P5-H9 61°	0.00
2	O1-C2-C3-C4 -179°; C3-C4-P5-H9 142°	1.58
3	O1-C2-C3-C4 180°; C3-C4-P5-H9 50°	4.12